**Calculated electron affinities of radicals (isolated molecules, 298.15 K, from a machine-learned potential, ±0.02 eV)**

radical: anion | electron affinity (eV)
COC1CCCC[N]N1: COC1CCCC[N-]N1 | 0.628
COC1CCCCN[N]1: COC1CCCCN[N-]1 | 0.915